Calculated vibrations (isolated molecules, harmonic)

FC(F)(F)c1ccc(CCCc2ncno2)nn1, C10H9F3N4O

Vibrational wavenumbers, cm⁻¹: 16, 23, 35, 49, 54, 93, 116, 173, 207, 232, 297, 329, 354, 368, 379, 422, 427, 467, 537, 585, 612, 636, 650, 657, 669, 749, 771, 808, 822, 846, 871, 893, 917, 922, 973, 1000, 1006, 1017, 1038, 1063, 1091, 1092, 1143, 1158, 1162, 1191, 1204, 1212, 1217, 1251, 1262, 1292, 1339, 1346, 1366, 1382, 1396, 1412, 1479, 1484, 1488, 1496, 1528, 1610, 1622, 1630, 3055, 3065, 3075, 3106, 3120, 3130, 3200, 3227, 3273
Zero-point energy: 509.5 kJ/mol
Entropy at 298.15 K (vibrations below 60 cm^-1 counted as 60): 526.7 J/(mol K)
Rotational constants (GHz): 1.120, 0.170, 0.159

COC(=O)ONc1ncnc([P@](C)[C@](CN)(NO)[P@](C)CNN)n1, C10H22N8O4P2

Vibrational wavenumbers, cm⁻¹: 22, 38, 51, 56, 69, 73, 83, 96, 106, 126, 143, 154, 157, 160, 171, 176, 184, 193, 213, 214, 220, 222, 249, 261, 264, 272, 295, 306, 315, 324, 345, 366, 377, 386, 389, 401, 404, 415, 447, 451, 552, 582, 664, 687, 701, 718, 727, 738, 747, 751, 757, 796, 811, 816, 834, 851, 862, 887, 894, 901, 906, 907, 926, 955, 981, 990, 1003, 1009, 1016, 1045, 1060, 1075, 1132, 1156, 1158, 1167, 1184, 1193, 1210, 1233, 1238, 1246, 1277, 1300, 1319, 1322, 1329, 1344, 1378, 1394, 1401, 1441, 1458, 1466, 1472, 1476, 1481, 1482, 1484, 1491, 1495, 1505, 1515, 1517, 1578, 1594, 1612, 1653, 1673, 1828, 2974, 3039, 3047, 3056, 3076, 3080, 3101, 3120, 3138, 3143, 3146, 3172, 3188, 3193, 3420, 3446, 3465, 3465, 3524, 3564, 3575, 3616
Zero-point energy: 963.6 kJ/mol
Entropy at 298.15 K (vibrations below 60 cm^-1 counted as 60): 734.2 J/(mol K)
Rotational constants (GHz): 0.281, 0.176, 0.122

COC(=O)ONc1ncnc([P@](C)[C@@](CN)(NO)[P@](C)CNN)n1, C10H22N8O4P2

Vibrational wavenumbers, cm⁻¹: 32, 44, 50, 52, 72, 83, 90, 94, 118, 126, 137, 140, 149, 155, 166, 174, 185, 191, 198, 210, 217, 232, 240, 248, 257, 264, 273, 276, 296, 319, 326, 347, 366, 379, 392, 412, 427, 442, 454, 526, 554, 583, 600, 607, 671, 702, 710, 712, 740, 759, 764, 778, 791, 834, 835, 839, 861, 866, 896, 903, 904, 908, 943, 982, 986, 987, 1009, 1015, 1017, 1063, 1076, 1080, 1115, 1120, 1158, 1169, 1181, 1186, 1227, 1231, 1236, 1254, 1274, 1278, 1310, 1311, 1325, 1337, 1359, 1402, 1408, 1410, 1436, 1459, 1467, 1468, 1481, 1491, 1493, 1494, 1499, 1501, 1513, 1524, 1547, 1579, 1609, 1660, 1670, 1837, 2995, 3033, 3040, 3042, 3066, 3072, 3079, 3129, 3131, 3139, 3154, 3168, 3190, 3190, 3444, 3466, 3473, 3521, 3565, 3571, 3606, 3674
Zero-point energy: 962.4 kJ/mol
Entropy at 298.15 K (vibrations below 60 cm^-1 counted as 60): 736.3 J/(mol K)
Rotational constants (GHz): 0.267, 0.201, 0.148